Computed conformers (isolated molecules, atoms numbered as in the SMILES, hydrogens last, ±0.004 eV):

**O=C[C@H]1C(=O)NC(=O)[C@@H]1Oc1ccccc1**

{"conformer": "1", "shape": "O1-C2-C3-C4 -125°; C7-C9-O10-C11 172°; C9-O10-C11-C12 -8°", "relative_energy_ev": 0.000}
{"conformer": "2", "shape": "O1-C2-C3-C4 -123°; C7-C9-O10-C11 92°; C9-O10-C11-C12 -21°", "relative_energy_ev": 0.013}

**O=C(Nc1nccnn1)Nc1ccccc1CCc1csnn1**

{"conformer": "1", "shape": "O1-C2-N3-C4 -180°; C2-N3-C4-N5 0°; O1-C2-N10-C11 2°; C2-N10-C11-C12 -34°; C15-C16-C17-C18 -74°; hydrogen bond N10-H···N5 1.91 Å", "relative_energy_ev": 0.000}
{"conformer": "2", "shape": "O1-C2-N3-C4 -177°; C2-N3-C4-N5 -4°; O1-C2-N10-C11 3°; C2-N10-C11-C12 -7°; C15-C16-C17-C18 -94°; hydrogen bond N10-H···N5 1.91 Å", "relative_energy_ev": 0.040}
{"conformer": "3", "shape": "O1-C2-N3-C4 -180°; C2-N3-C4-N5 179°; O1-C2-N10-C11 1°; C2-N10-C11-C12 -3°; C15-C16-C17-C18 -99°; hydrogen bond N10-H···N9 1.86 Å", "relative_energy_ev": 0.047}
{"conformer": "4", "shape": "O1-C2-N3-C4 176°; C2-N3-C4-N5 4°; O1-C2-N10-C11 -3°; C2-N10-C11-C12 23°; C15-C16-C17-C18 -104°; hydrogen bond N10-H···N5 1.88 Å", "relative_energy_ev": 0.095}
{"conformer": "5", "shape": "O1-C2-N3-C4 -176°; C2-N3-C4-N5 174°; O1-C2-N10-C11 3°; C2-N10-C11-C12 -11°; C15-C16-C17-C18 2°; hydrogen bond N10-H···N9 1.85 Å", "relative_energy_ev": 0.153}

**COC(=O)[C@]1(CCO)[C@H]([C@H](O)N(C)C)[C@@H]2O[C@@H](Cl)CC[C@H]21**

{"conformer": "1", "shape": "C1-O2-C3-O4 -8°; O2-C3-C5-C6 38°; C3-C5-C6-C7 53°; C5-C6-C7-O8 64°; C6-C7-O8-H29 -177°; C9 on C15 equatorial; Cl18 on C17 axial; C5 on C21 equatorial; hydrogen bond O11-H···O16 2.16 Å", "relative_energy_ev": 0.000}
{"conformer": "2", "shape": "C1-O2-C3-O4 -1°; O2-C3-C5-C6 76°; C3-C5-C6-C7 41°; C5-C6-C7-O8 55°; C6-C7-O8-H29 -75°; C9 on C15 equatorial; Cl18 on C17 axial; C5 on C21 equatorial; hydrogen bond O8-H···O4 2.20 Å; hydrogen bond O11-H···O16 2.09 Å", "relative_energy_ev": 0.060}
{"conformer": "3", "shape": "C1-O2-C3-O4 2°; O2-C3-C5-C6 -149°; C3-C5-C6-C7 55°; C5-C6-C7-O8 -100°; C6-C7-O8-H29 46°; C9 on C15 equatorial; Cl18 on C17 axial; C5 on C21 equatorial; hydrogen bond O8-H···O4 2.00 Å; hydrogen bond O11-H···O16 2.06 Å", "relative_energy_ev": 0.147}
{"conformer": "4", "shape": "C1-O2-C3-O4 4°; O2-C3-C5-C6 -95°; C3-C5-C6-C7 -56°; C5-C6-C7-O8 -64°; C6-C7-O8-H29 77°; C9 on C15 equatorial; Cl18 on C17 axial; C5 on C21 equatorial; hydrogen bond O11-H···O4 1.82 Å", "relative_energy_ev": 0.169}
{"conformer": "5", "shape": "C1-O2-C3-O4 -1°; O2-C3-C5-C6 64°; C3-C5-C6-C7 54°; C5-C6-C7-O8 179°; C6-C7-O8-H29 -66°; C9 on C15 equatorial; Cl18 on C17 axial; C5 on C21 equatorial", "relative_energy_ev": 0.210}